Reaction enthalpies from bond strengths, computed (isolated molecules, 298.15 K, bond dissociation enthalpies in kcal/mol, ±0.5 kcal/mol)

N#Cc1cocc1C(=O)O + O (water) -> OO (hydrogen peroxide) + N#Cc1cocc1C=O: ΔH 87.2 kcal/mol
  broken: O-C in N#Cc1cocc1C(=O)O 109.7, O-H in O (water) 118.6
  formed: O-O in OO (hydrogen peroxide) 50.1, C-H in N#Cc1cocc1C=O 91.0

C[Si](C)(C)C1CC(=O)NC1=O + C (methane) -> CC1C(=O)NC(=O)C1[Si](C)(C)C + [H][H] (hydrogen): ΔH 10.6 kcal/mol
  broken: C-H in C[Si](C)(C)C1CC(=O)NC1=O 91.7, C-H in C (methane) 104.7
  formed: C-C in CC1C(=O)NC(=O)C1[Si](C)(C)C 81.7, H-H in [H][H] (hydrogen) 104.1